## Computed deprotonation enthalpies (isolated molecules, 298.15 K, from a machine-learned potential, ±0.02 eV)

### O=CC1NCCCCC1OC(=O)c1ncon1

{"ion_formed": "O=CC1[N-]CCCCC1OC(=O)c1ncon1", "atom": "N", "deprotonation_enthalpy_ev": 16.024}

### O=C1CC(C2CC2)C(=O)O1

{"ion_formed": "O=C1C[C-](C2CC2)C(=O)O1", "atom": "C", "deprotonation_enthalpy_ev": 15.075}
{"ion_formed": "O=C1[CH-]C(C2CC2)C(=O)O1", "atom": "C", "deprotonation_enthalpy_ev": 15.077}

### OB(O)c1n[nH]c2c1CCCC2

{"ion_formed": "OB(O)c1n[n-]c2c1CCCC2", "atom": "N", "deprotonation_enthalpy_ev": 15.060}
{"ion_formed": "[O-]B(O)c1n[nH]c2c1CCCC2", "atom": "O", "deprotonation_enthalpy_ev": 15.638}